Enthalpies of homolysis of CCCN=CCC=O, calculated (isolated molecules, 298.15 K, ±0.5 kcal/mol):

bond: radicals formed | enthalpy of homolysis (kcal/mol)
C-H: [CH2]CCN=CCC=O + hydrogen atom, [H] | 101.4
C-H: C[CH]CN=CCC=O + hydrogen atom, [H] | 99.9
C-H: CCCN=[C]CC=O + hydrogen atom, [H] | 97.1
C-C: methyl radical, [CH3] + [CH2]CN=CCC=O | 90.6
C-H: CCCN=CC[C]=O + hydrogen atom, [H] | 89.7
C-H: CC[CH]N=CCC=O + hydrogen atom, [H] | 86.5
C-H: CCCN=C[CH]C=O + hydrogen atom, [H] | 85.1
C-C: [CH]=NCCC + [CH2]C=O | 82.4
C-C: ethyl radical, [CH2]C + [CH2]N=CCC=O | 78.2
C-N: [CH2]CC + [N]=CCC=O | 76.5
C-C: [CH2]C=NCCC + formyl radical, [CH]=O | 71.8